Calculated geometry and vibrations (isolated molecules, Å, at the energy minimum)

CC(=O)/C=C/[C@H](C=O)C(C)C, C9H14O2

25
CC(=O)/C=C/[C@H](C=O)C(C)C
H -0.5057 -4.3239 1.0099
H 0.0839 2.8152 -0.5705
C 0.7188 -2.8755 0.0559
H 1.8990 -1.2671 -0.7930
C -0.1919 1.7570 -0.6284
H -1.7660 1.8925 0.8783
H 1.7853 1.0822 -0.1480
C -0.4030 -3.2439 0.9944
C -1.6383 1.6130 -0.1678
C 0.8485 1.7341 1.6215
C 0.7905 0.9988 0.3025
C -0.0306 1.3033 -2.0723
O 0.5231 1.2722 2.6870
H -1.9800 0.5842 -0.2859
H -2.2882 2.2475 -0.7686
H -0.7044 1.8595 -2.7232
H -0.1968 -2.8780 1.9997
H -0.2653 0.2432 -2.1717
O 1.3369 -3.7257 -0.5565
H -0.3738 -0.6473 1.1767
H 1.1982 2.7809 1.5462
H 0.9887 1.4584 -2.4260
H -1.3387 -2.7922 0.6651
C 0.4401 -0.4403 0.4932
C 1.0699 -1.4481 -0.1186

Vibrational wavenumbers, cm⁻¹: 34, 64, 68, 70, 119, 142, 149, 216, 234, 252, 256, 309, 339, 350, 433, 474, 520, 538, 604, 711, 788, 834, 861, 902, 933, 973, 992, 1004, 1015, 1030, 1049, 1069, 1140, 1189, 1212, 1249, 1268, 1283, 1327, 1341, 1369, 1388, 1398, 1411, 1423, 1431, 1479, 1488, 1494, 1502, 1512, 1517, 1695, 1738, 1778, 2915, 3013, 3027, 3034, 3036, 3048, 3109, 3113, 3115, 3118, 3120, 3166, 3167, 3184
Zero-point energy: 133.1 kcal/mol
Entropy at 298.15 K (vibrations below 60 cm^-1 counted as 60): 477.0 J/(mol K)
Rotational constants (GHz): 1.460, 0.625, 0.527

C#CCOC(=S)CC=C, C7H8OS

17
C#CCOC(=S)CC=C
C -0.4764 0.3143 -0.8966
H 4.5112 1.7394 1.5188
C 2.4793 1.7593 0.5181
H 0.0469 -1.6919 -1.2990
H -3.1867 -2.1482 0.0236
H -2.6216 -2.4393 1.7597
H 0.4583 2.3752 0.4732
H -0.4080 -1.5886 1.1947
O 0.7072 0.4755 -0.3006
C -2.3956 -2.0993 0.7599
C -1.1874 -1.6389 0.4443
S -1.4197 1.5122 -1.4674
H -1.6566 -1.2949 -1.6154
C 1.1773 1.8204 -0.1291
H 1.2394 2.3045 -1.1032
C -0.8268 -1.1499 -0.9303
C 3.5591 1.7504 1.0494

Vibrational wavenumbers, cm⁻¹: 32, 60, 76, 114, 149, 234, 255, 319, 334, 399, 495, 534, 583, 647, 676, 688, 818, 917, 944, 948, 984, 1018, 1019, 1035, 1118, 1215, 1238, 1259, 1301, 1321, 1356, 1397, 1456, 1476, 1493, 1691, 2191, 3048, 3063, 3108, 3139, 3148, 3172, 3242, 3464
Zero-point energy: 81.7 kcal/mol
Entropy at 298.15 K (vibrations below 60 cm^-1 counted as 60): 421.7 J/(mol K)
Rotational constants (GHz): 1.980, 0.789, 0.602